**Calculated heats of reaction (gas phase, 298.15 K, from a machine-learned potential, ±0.6 kcal/mol)**

| reaction | type | reaction enthalpy (kcal/mol) |
| --- | --- | --- |
| CC(=O)NCC(N)(O)S -> CC(=O)NC=C(N)S + O | loss of water | 13.1 |
| CC(=O)NCC(N)(O)S + ClCl -> CC(=O)NC(Cl)C(N)(O)S + Cl | chlorination of a saturated carbon | -28.4 |
| CC(=O)NCC(N)(O)S + O -> CC(=O)O + NCC(N)(O)S | hydrolysis of the C(=O)-N bond | 4.9 |
| CC(=O)NCC(N)(O)S + C -> CCNC(C)=O + NC(O)S | exchange of groups with methane | 10.3 |
| CC(=O)NCC(N)(O)S + C -> CC + NC(O)(S)CNC=O | exchange of groups with methane | 9.8 |
| CC(=O)NCC(N)(O)S + ClCl -> NC(O)(S)CNC(=O)CCl + Cl | chlorination of a saturated carbon | -26.1 |